**Conformers (calculated, isolated molecules, atoms numbered as in the SMILES, hydrogens last, machine-learned potential, ±0.1 kcal/mol)**

N#CCCCCCc1ccccc1

conformer: shape | energy above the lowest (kcal/mol)
1: C2-C3-C4-C5 -62°; C3-C4-C5-C6 179°; C4-C5-C6-C7 180°; C5-C6-C7-C8 -63°; C6-C7-C8-C9 106° | 0.00
2: C2-C3-C4-C5 67°; C3-C4-C5-C6 -175°; C4-C5-C6-C7 69°; C5-C6-C7-C8 62°; C6-C7-C8-C9 81° | 0.28
3: C2-C3-C4-C5 -63°; C3-C4-C5-C6 -180°; C4-C5-C6-C7 179°; C5-C6-C7-C8 -179°; C6-C7-C8-C9 88° | 0.31
4: C2-C3-C4-C5 -64°; C3-C4-C5-C6 175°; C4-C5-C6-C7 61°; C5-C6-C7-C8 57°; C6-C7-C8-C9 -112° | 0.41
5: C2-C3-C4-C5 62°; C3-C4-C5-C6 179°; C4-C5-C6-C7 -178°; C5-C6-C7-C8 -63°; C6-C7-C8-C9 -75° | 0.46

N#CCCCCOP(=O)(O)O

1: C2-C3-C4-C5 -50°; C3-C4-C5-C6 -59°; C4-C5-C6-O7 70°; C5-C6-O7-P8 103°; C6-O7-P8-O9 44°; hydrogen bond O10-H···N1 1.97 Å | 0.00
2: C2-C3-C4-C5 -81°; C3-C4-C5-C6 60°; C4-C5-C6-O7 -75°; C5-C6-O7-P8 -178°; C6-O7-P8-O9 57°; hydrogen bond O11-H···N1 1.92 Å | 0.04
3: C2-C3-C4-C5 75°; C3-C4-C5-C6 -64°; C4-C5-C6-O7 -53°; C5-C6-O7-P8 176°; C6-O7-P8-O9 -179°; hydrogen bond O10-H···N1 1.94 Å | 0.19
4: C2-C3-C4-C5 -52°; C3-C4-C5-C6 -50°; C4-C5-C6-O7 94°; C5-C6-O7-P8 -129°; C6-O7-P8-O9 29°; hydrogen bond O11-H···N1 2.03 Å | 0.23
5: C2-C3-C4-C5 86°; C3-C4-C5-C6 -72°; C4-C5-C6-O7 67°; C5-C6-O7-P8 -171°; C6-O7-P8-O9 -58°; hydrogen bond O11-H···N1 2.09 Å | 1.96

N#CCCCCOS(=O)(=O)O

1: C2-C3-C4-C5 48°; C3-C4-C5-C6 61°; C4-C5-C6-O7 -66°; C5-C6-O7-S8 -103°; C6-O7-S8-O9 -176°; hydrogen bond O11-H···N1 1.95 Å | 0.00
2: C2-C3-C4-C5 80°; C3-C4-C5-C6 -58°; C4-C5-C6-O7 -57°; C5-C6-O7-S8 176°; C6-O7-S8-O9 -11°; hydrogen bond O11-H···N1 1.87 Å | 1.25
3: C2-C3-C4-C5 -61°; C3-C4-C5-C6 179°; C4-C5-C6-O7 62°; C5-C6-O7-S8 178°; C6-O7-S8-O9 -40° | 4.06
4: C2-C3-C4-C5 -52°; C3-C4-C5-C6 -52°; C4-C5-C6-O7 -49°; C5-C6-O7-S8 -91°; C6-O7-S8-O9 38° | 4.11
5: C2-C3-C4-C5 -178°; C3-C4-C5-C6 -180°; C4-C5-C6-O7 65°; C5-C6-O7-S8 -172°; C6-O7-S8-O9 -38° | 4.75

NC(=O)CCCCC(N)=O

1: H11-N1-C2-O3 -6°; N1-C2-C4-C5 -15°; C2-C4-C5-C6 -68°; C4-C5-C6-C7 167°; C5-C6-C7-C8 -69°; hydrogen bond N1-H···O10 2.02 Å | 0.00
2: H11-N1-C2-O3 4°; N1-C2-C4-C5 -140°; C2-C4-C5-C6 73°; C4-C5-C6-C7 -78°; C5-C6-C7-C8 -70°; hydrogen bond N9-H···O3 1.98 Å | 0.12
3: H11-N1-C2-O3 5°; N1-C2-C4-C5 131°; C2-C4-C5-C6 -63°; C4-C5-C6-C7 -62°; C5-C6-C7-C8 91°; hydrogen bond N1-H···O10 2.14 Å | 1.56
4: H11-N1-C2-O3 164°; N1-C2-C4-C5 128°; C2-C4-C5-C6 -65°; C4-C5-C6-C7 -63°; C5-C6-C7-C8 96°; hydrogen bond N1-H···O10 2.10 Å | 1.57

NC(=O)CCCCC1CC1

1: H11-N1-C2-O3 178°; N1-C2-C4-C5 146°; C2-C4-C5-C6 -67°; C4-C5-C6-C7 178°; C5-C6-C7-C8 -179° | 0.00
2: H11-N1-C2-O3 -6°; N1-C2-C4-C5 150°; C2-C4-C5-C6 -68°; C4-C5-C6-C7 177°; C5-C6-C7-C8 64° | 0.47
3: H11-N1-C2-O3 173°; N1-C2-C4-C5 -149°; C2-C4-C5-C6 68°; C4-C5-C6-C7 -179°; C5-C6-C7-C8 63° | 0.48
4: H11-N1-C2-O3 0°; N1-C2-C4-C5 78°; C2-C4-C5-C6 52°; C4-C5-C6-C7 59°; C5-C6-C7-C8 -179° | 0.48
5: H11-N1-C2-O3 8°; N1-C2-C4-C5 -146°; C2-C4-C5-C6 68°; C4-C5-C6-C7 179°; C5-C6-C7-C8 66° | 0.51

NC(=O)CCCCC=O

1: H10-N1-C2-O3 6°; N1-C2-C4-C5 18°; C2-C4-C5-C6 68°; C4-C5-C6-C7 -168°; C5-C6-C7-C8 71°; hydrogen bond N1-H···O9 2.12 Å | 0.00
2: H10-N1-C2-O3 7°; N1-C2-C4-C5 107°; C2-C4-C5-C6 -73°; C4-C5-C6-C7 -77°; C5-C6-C7-C8 88°; hydrogen bond N1-H···O9 2.04 Å | 0.62
3: H10-N1-C2-O3 -3°; N1-C2-C4-C5 79°; C2-C4-C5-C6 52°; C4-C5-C6-C7 54°; C5-C6-C7-C8 64° | 2.09
4: H10-N1-C2-O3 -174°; N1-C2-C4-C5 180°; C2-C4-C5-C6 -180°; C4-C5-C6-C7 -180°; C5-C6-C7-C8 179° | 2.20